Enthalpies of isomers, calculated (isolated molecules, 298.15 K)

C8H14N4O4S (±0.3 kcal/mol):

isomer: relative enthalpy (kcal/mol)
C=C[C@H]1C[C@@]2(C(N)=O)[C@H](S(N)(=O)=O)NN[C@@]12O: 0.0
C=C[C@H]1C[C@]2(C(N)=O)[C@H](S(N)(=O)=O)NN[C@]12O: 1.5
C=C[C@H]1C[C@@]2(C(N)=O)[C@H](S(N)(=O)=O)NN[C@]12O: 33.7
C=C[C@H]1C[C@]2(C(N)=O)[C@H](S(N)(=O)=O)NN[C@@]12O: 38.7

C9H8BrNO (±0.2 kcal/mol):

O=C[C@H](Br)/C=C/c1ccncc1: 0.0
O=C[C@H](Br)/C=C\c1ccncc1: 1.1

C11H16F3N5S (±0.3 kcal/mol):

FC(F)(F)[C@]12CCC[C@H]1CCCN2CNc1nnns1: 0.0
FC(F)(F)[C@]12CCC[C@@H]1CCCN2CNc1nnns1: 6.0

C20H19NO (±0.9 kcal/mol):

O=C(c1cc2ccccc2c2ccccc12)[C@H]1CCCNC1: 0.0
Cc1ccc2ccc(C[C@H](O)/C=C/c3ccccn3)cc2c1: 13.1
c1cc2c(c(OCc3ccc4ccccc4c3)c1)CCNC2: 14.0
CCc1c(C=O)ccc2cccc(NCc3ccccc3)c12: 16.2

C12H12ClNO3 (±0.7 kcal/mol):

NC(=O)[C@]1(Cl)CCCc2c(C(=O)O)cccc21: 0.0
C#CCC(=O)Nc1c(CO)ccc(CCl)c1O: 62.0

C12H22 (±0.2 kcal/mol):

CC(C)(C)[C@H]1CC[C@@H]2CCC[C@@H]21: 0.0
CC(C)(C)[C@H]1CC[C@H]2CCC[C@H]21: 2.9
CC(C)(C)[C@H]1CC[C@H]2CCC[C@@H]21: 8.0
CC(C)(C)[C@H]1CC[C@@H]2CCC[C@H]21: 11.7

C7H14O3 (±0.5 kcal/mol):

COC(=O)CC[C@H](C)OC: 0.0
COC[C@H](C)CC(=O)OC: 1.4
OCC/C=C\[C@H](O)CCO: 17.4
CO[C@H](CC=O)CCCO: 18.3
C=CC(CCO)(OC)OC: 31.3

C4H10O3S2 (±0.19 kcal/mol):

C[S@](=O)[C@@H](O)[C@H](O)CS: 0.0
C[S@](=O)[C@@H](O)[C@@H](O)CS: 0.5
C[S@](=O)[C@H](O)[C@H](O)CS: 0.6
C[S@](=O)[C@H](O)[C@@H](O)CS: 0.9